**Isomers of C9H14O, computed (isolated molecules, 298.15 K, ±0.5 kcal/mol)**

isomer                            enthalpy above the lowest of these (kcal/mol)
O=C[C@@]12CCCC[C@@H]1CC2          0.0
C=C[C@@H]1CC[C@@H]([C@@H]2CO2)C1  24.3
C=CC/C=C/OCC(=C)C                 32.1
C=CCO[C@@H](C=C)C(=C)C            34.6
C1CC([C@@H]2C[C@H]2[C@@H]2CO2)C1  48.5